# Reaction energies, calculated (isolated molecules, 298.15 K, ±0.7 kcal/mol)

| reaction | ΔH (kcal/mol) |
| --- | --- |
| CC(O)=CC(=O)CCCl + methanol, CO = COC(O)(C=C(C)O)CCCl | 0.6 |
| COC(=O)c1nc(C(F)(F)F)c[nH]1 + methane, C = COC(=O)c1nc(C)c[nH]1 + fluoroform, FC(F)F | 3.0 |
| COC(=O)C1C=CC(CF)C=C1 + water, O = COC(=O)C1C=CC(CF)C(O)C1 | -10.8 |
| OCc1ccnc(-c2ccccc2)n1 = O=Cc1ccnc(-c2ccccc2)n1 + hydrogen, [H][H] | 19.2 |